Effects of one substituent (calculated, isolated molecules, 298.15 K, from a machine-learned potential, ±2 kJ/mol)

Bond dissociation enthalpy:

substituent: molecule | product | bond dissociation enthalpy (kJ/mol)
- 4-methylphenyl: Cc1ccc(CN(C=O)CP(C)C)cc1 | Cc1ccc(C[N]CP(C)C)cc1 + [CH]=O | 395
- carboxymethyl: CP(C)CN(C=O)CCC(=O)O | CP(C)C[N]CCC(=O)O + [CH]=O | 389
- formyl: CP(C)CN(C=O)CC=O | CP(C)C[N]CC=O + [CH]=O | 393
- H: CN(C=O)CP(C)C | C[N]CP(C)C + [CH]=O | 388
- cyano: CP(C)CN(C=O)CC#N | CP(C)C[N]CC#N + [CH]=O | 382
- dimethylamino: CN(C)CN(C=O)CP(C)C | CN(C)C[N]CP(C)C + [CH]=O | 392

substituent: molecule | product | bond dissociation enthalpy (kJ/mol)
- ethyl: CCCN(C=O)COC | CCCN([C]=O)COC + [H] | 394
- H: COCN(C)C=O | COCN(C)[C]=O + [H] | 394
- methylsulfonyl: COCN(C=O)CS(C)(=O)=O | COCN([C]=O)CS(C)(=O)=O + [H] | 400
- 2-furyl: COCN(C=O)Cc1ccco1 | COCN([C]=O)Cc1ccco1 + [H] | 393
- cyclopropyl: COCN(C=O)CC1CC1 | COCN([C]=O)CC1CC1 + [H] | 394
- trimethylsilyl: COCN(C=O)C[Si](C)(C)C | COCN([C]=O)C[Si](C)(C)C + [H] | 395

Deprotonation enthalpy:

substituent: molecule | product | deprotonation enthalpy (kJ/mol)
- difluoromethyl: O=[N+]([O-])CC(CO)C(F)F | O=[N+]([O-])CC(C[O-])C(F)F | 1483
- 4-pyridyl: O=[N+]([O-])CC(CO)c1ccncc1 | O=[N+]([O-])CC(C[O-])c1ccncc1 | 1474
- acetoxy: CC(=O)OC(CO)C[N+](=O)[O-] | CC(=O)OC(C[O-])C[N+](=O)[O-] | 1492
- H: O=[N+]([O-])CCCO | O=[N+]([O-])CCC[O-] | 1518
- chloromethyl: O=[N+]([O-])CC(CO)CCl | O=[N+]([O-])CC(C[O-])CCl | 1493
- amino: NC(CO)C[N+](=O)[O-] | NC(C[O-])C[N+](=O)[O-] | 1501